**Calculated geometry (gas phase, Å, at the energy minimum)**

31
C9H13N5O3S
H 2.82 -0.99 -2.84
H -3.89 -2.93 4.59
H -0.90 1.94 -2.00
O 2.72 -0.82 -0.14
C -0.45 2.16 0.12
H -1.51 2.32 0.28
C -0.04 0.75 0.61
C 0.52 0.05 -0.65
H -0.30 -0.42 -1.18
N -1.20 0.00 1.08
N -1.03 -0.47 2.22
C 1.06 1.21 -1.51
H 2.78 1.04 -0.65
C 1.53 -1.00 -0.28
H 0.71 0.80 1.40
H 0.10 2.90 0.70
C -2.15 -1.21 2.65
H 0.28 3.21 -1.67
S 1.24 0.81 -3.28
N -2.24 -1.79 3.83
C 2.85 -0.01 -3.31
O 2.21 1.77 -0.94
H 3.09 -0.12 -4.36
H -3.47 -1.12 1.00
H 1.65 -2.79 0.25
C -3.47 -2.36 3.78
N -3.27 -1.43 1.93
C -0.06 2.23 -1.36
N -4.13 -2.18 2.64
H 3.60 0.62 -2.84
O 0.95 -2.19 -0.05
SMILES: CS[C@@]1(O)CC[C@@H](/N=N/c2ncn[nH]2)[C@@H]1C(=O)O

31
C9H13N5O3S
N 3.19 -1.60 -2.29
N 0.50 -1.75 -0.14
H 4.40 -2.81 -3.59
H 0.63 2.27 -2.06
H -1.90 1.19 3.16
H -2.12 -1.94 1.27
C 3.57 -2.75 -2.90
C -0.30 -0.89 0.72
H -0.20 3.32 2.62
C -0.44 3.69 1.62
C -0.14 0.63 0.57
C 2.17 -1.99 -1.56
O -0.87 0.59 -1.73
N 1.95 -3.31 -1.73
H 1.23 -3.87 -1.31
H 0.76 1.02 1.05
H -0.71 4.74 1.68
C -0.15 1.06 -0.88
O -1.12 0.89 2.67
N 1.41 -1.14 -0.74
S -1.90 2.83 0.98
H -1.99 -1.55 -0.44
C -2.50 0.17 0.80
H -2.92 0.54 -0.14
O 0.71 2.06 -1.12
N 2.85 -3.82 -2.60
H 0.40 3.56 0.95
C -1.80 -1.18 0.57
H -3.31 0.11 1.53
H 0.01 -1.15 1.74
C -1.41 1.11 1.29
SMILES: CS[C@@]1(O)CC[C@@H](/N=N/c2ncn[nH]2)[C@H]1C(=O)O

29
C13H14O2
H 0.50 3.22 1.57
C 0.41 1.08 1.73
H -1.19 -3.47 -4.27
C 2.39 4.01 3.31
H 0.31 -3.76 0.22
O -2.17 -0.58 -3.85
C -0.86 -0.46 -1.40
H -0.89 -3.81 -1.94
C 0.22 -1.63 0.40
C -0.03 -2.84 -0.23
H 1.58 4.53 3.82
C -0.70 -2.87 -1.45
H -2.73 -3.59 -3.43
C 0.03 0.88 0.47
C 0.62 2.43 2.32
O 2.68 1.65 3.26
H -0.12 2.64 3.10
H -2.64 -2.73 -4.98
C -1.83 -1.64 -3.36
H 2.58 4.55 2.38
H 0.77 -1.62 1.33
H -0.15 1.75 -0.16
H 3.28 4.01 3.92
C 1.98 2.60 2.99
C -1.12 -1.67 -2.04
H -1.19 0.45 -1.87
C -2.12 -2.94 -4.06
H 0.59 0.24 2.40
C -0.20 -0.42 -0.17
SMILES: CC(=O)C/C=C/c1cccc(C(C)=O)c1

29
C13H14O2
H -0.42 -1.59 4.44
C 1.34 0.73 -0.63
H -1.90 -1.85 -1.72
H -0.37 -0.53 -0.33
H 2.32 -0.25 2.55
C 1.93 1.67 -1.49
H 2.92 2.05 -1.25
C -0.01 1.64 -2.92
H -2.59 -0.71 -0.59
H -0.50 -3.03 3.39
H 1.72 2.85 -3.26
H 1.02 -2.10 3.56
C 1.61 0.05 1.79
H -0.55 1.97 -3.79
C -0.60 0.68 -2.09
O -1.34 -1.52 1.56
C 2.09 0.30 0.56
H -3.52 -1.20 -2.03
C -1.95 0.16 -2.46
C -2.53 -0.97 -1.64
C 0.08 0.23 -0.96
C -0.07 -2.04 3.50
C 0.18 0.19 2.24
O -2.56 0.64 -3.39
C -0.50 -1.16 2.36
H 0.17 0.67 3.22
C 1.26 2.12 -2.62
H 3.16 0.22 0.43
H -0.39 0.80 1.54
SMILES: CC(=O)C/C=C\c1cccc(C(C)=O)c1

14
C3H5BrN2O2S
S 0.71 0.13 0.97
H -1.37 -1.70 0.96
C 0.67 1.67 -1.23
C -0.93 -1.72 -0.03
O 2.13 0.24 1.01
Br -2.21 -0.78 -1.20
N 0.37 -1.14 0.01
H 0.40 2.44 0.72
N 1.11 1.68 -2.29
H -0.98 1.52 0.07
C 0.10 1.59 0.11
O -0.09 0.01 2.14
H 0.95 -1.21 -0.81
H -0.87 -2.72 -0.43
SMILES: N#CCS(=O)(=O)NCBr

19
C6H8O5
H -2.21 1.65 -1.15
H -2.07 0.65 1.03
O 2.89 -1.33 1.12
H 2.29 -2.03 0.81
H 0.15 1.28 1.57
O 0.56 -2.52 0.44
C 2.28 -0.15 1.02
C 1.00 -0.14 0.21
H -1.28 0.27 -2.91
H 0.19 1.86 -0.09
H 1.29 -0.12 -0.85
O 2.74 0.86 1.49
O -1.14 -1.07 0.46
C 0.16 -1.39 0.37
C -1.34 0.35 0.29
C -1.90 0.60 -1.09
H -2.77 -0.04 -1.23
O -0.89 0.30 -2.03
C 0.04 0.99 0.53
SMILES: O=C(O)[C@@H]1C[C@@H](CO)OC1=O